Enthalpies of homolysis of O=C(O)CC(=O)OCl (computed, gas phase, 298.15 K, some bonds left out, from a machine-learned potential, ±0.5 kcal/mol)

bond: radicals formed | enthalpy of homolysis (kcal/mol)
Cl-O: [O]C(=O)CC(=O)O + chlorine atom, [Cl] | 48.0
C-O: O=[C]CC(=O)O + [O]Cl | 84.6
C-C: O=[C]O + [CH2]C(=O)OCl | 85.5
C-H: O=C(O)[CH]C(=O)OCl + hydrogen atom, [H] | 94.1
C-O: O=[C]CC(=O)OCl + hydroxyl radical, [OH] | 109.3
O-H: [O]C(=O)CC(=O)OCl + hydrogen atom, [H] | 111.4